**Interaction energies (computed, gas phase, molecules kept rigid in the shapes that they have in contact, zero with the same shapes far apart, ±0.1 kcal/mol)**

nitromethane (C[N+](=O)[O-]) and butane (CCCC), N···C:

{"distance_angstrom": 3.13, "interaction_energy_kcal_per_mol": -0.8}
{"distance_angstrom": 3.33, "interaction_energy_kcal_per_mol": -2.4}
{"distance_angstrom": 3.53, "interaction_energy_kcal_per_mol": -2.7}
{"distance_angstrom": 3.73, "interaction_energy_kcal_per_mol": -2.5}
{"distance_angstrom": 3.93, "interaction_energy_kcal_per_mol": -2.1}
{"distance_angstrom": 4.23, "interaction_energy_kcal_per_mol": -1.6}
{"distance_angstrom": 4.53, "interaction_energy_kcal_per_mol": -1.1}
{"distance_angstrom": 5.03, "interaction_energy_kcal_per_mol": -0.6}
{"distance_angstrom": 5.53, "interaction_energy_kcal_per_mol": -0.4}
{"distance_angstrom": 6.53, "interaction_energy_kcal_per_mol": -0.1}
{"distance_angstrom": 7.53, "interaction_energy_kcal_per_mol": -0.1}
{"distance_angstrom": 9.53, "interaction_energy_kcal_per_mol": 0.0}

CN(C)C#[N+][O-] and pyrrole (c1cc[nH]c1), N···N:

{"distance_angstrom": 2.53, "interaction_energy_kcal_per_mol": -4.9}
{"distance_angstrom": 2.73, "interaction_energy_kcal_per_mol": -9.3}
{"distance_angstrom": 2.93, "interaction_energy_kcal_per_mol": -10.3}
{"distance_angstrom": 3.13, "interaction_energy_kcal_per_mol": -9.7}
{"distance_angstrom": 3.33, "interaction_energy_kcal_per_mol": -8.6}
{"distance_angstrom": 3.63, "interaction_energy_kcal_per_mol": -6.8}
{"distance_angstrom": 3.93, "interaction_energy_kcal_per_mol": -5.3}
{"distance_angstrom": 4.43, "interaction_energy_kcal_per_mol": -3.4}
{"distance_angstrom": 4.93, "interaction_energy_kcal_per_mol": -2.3}
{"distance_angstrom": 5.93, "interaction_energy_kcal_per_mol": -1.2}
{"distance_angstrom": 6.93, "interaction_energy_kcal_per_mol": -0.7}
{"distance_angstrom": 8.93, "interaction_energy_kcal_per_mol": -0.3}

C=NCB(O)O and pyrrole (c1cc[nH]c1), O···N:

{"distance_angstrom": 2.58, "interaction_energy_kcal_per_mol": -3.4}
{"distance_angstrom": 2.78, "interaction_energy_kcal_per_mol": -6.2}
{"distance_angstrom": 2.98, "interaction_energy_kcal_per_mol": -6.9}
{"distance_angstrom": 3.18, "interaction_energy_kcal_per_mol": -6.5}
{"distance_angstrom": 3.38, "interaction_energy_kcal_per_mol": -5.8}
{"distance_angstrom": 3.68, "interaction_energy_kcal_per_mol": -4.6}
{"distance_angstrom": 3.98, "interaction_energy_kcal_per_mol": -3.6}
{"distance_angstrom": 4.48, "interaction_energy_kcal_per_mol": -2.3}
{"distance_angstrom": 4.98, "interaction_energy_kcal_per_mol": -1.5}
{"distance_angstrom": 5.98, "interaction_energy_kcal_per_mol": -0.7}
{"distance_angstrom": 6.98, "interaction_energy_kcal_per_mol": -0.3}
{"distance_angstrom": 8.98, "interaction_energy_kcal_per_mol": -0.1}

bromomethane (CBr) and glyoxal (O=CC=O), Br···C:

{"distance_angstrom": 2.90, "interaction_energy_kcal_per_mol": -2.0}
{"distance_angstrom": 3.10, "interaction_energy_kcal_per_mol": -3.8}
{"distance_angstrom": 3.30, "interaction_energy_kcal_per_mol": -4.2}
{"distance_angstrom": 3.50, "interaction_energy_kcal_per_mol": -4.0}
{"distance_angstrom": 3.70, "interaction_energy_kcal_per_mol": -3.5}
{"distance_angstrom": 4.00, "interaction_energy_kcal_per_mol": -2.6}
{"distance_angstrom": 4.30, "interaction_energy_kcal_per_mol": -1.9}
{"distance_angstrom": 4.80, "interaction_energy_kcal_per_mol": -1.1}
{"distance_angstrom": 5.30, "interaction_energy_kcal_per_mol": -0.7}
{"distance_angstrom": 6.30, "interaction_energy_kcal_per_mol": -0.2}
{"distance_angstrom": 7.30, "interaction_energy_kcal_per_mol": -0.1}
{"distance_angstrom": 9.30, "interaction_energy_kcal_per_mol": 0.0}

[SiH3]/C=C/CCl and trimethylamine (CN(C)C), Si···N:

{"distance_angstrom": 2.57, "interaction_energy_kcal_per_mol": -3.6}
{"distance_angstrom": 2.77, "interaction_energy_kcal_per_mol": -6.0}
{"distance_angstrom": 2.97, "interaction_energy_kcal_per_mol": -6.6}
{"distance_angstrom": 3.17, "interaction_energy_kcal_per_mol": -6.2}
{"distance_angstrom": 3.37, "interaction_energy_kcal_per_mol": -5.6}
{"distance_angstrom": 3.67, "interaction_energy_kcal_per_mol": -4.4}
{"distance_angstrom": 3.97, "interaction_energy_kcal_per_mol": -3.3}
{"distance_angstrom": 4.47, "interaction_energy_kcal_per_mol": -2.0}
{"distance_angstrom": 4.97, "interaction_energy_kcal_per_mol": -1.2}
{"distance_angstrom": 5.97, "interaction_energy_kcal_per_mol": -0.4}
{"distance_angstrom": 6.97, "interaction_energy_kcal_per_mol": -0.1}
{"distance_angstrom": 8.97, "interaction_energy_kcal_per_mol": 0.0}

Br[C@@H]1CCO1 and fluorobenzene (Fc1ccccc1), Br···C:

{"distance_angstrom": 3.77, "interaction_energy_kcal_per_mol": -2.1}
{"distance_angstrom": 3.97, "interaction_energy_kcal_per_mol": -3.8}
{"distance_angstrom": 4.17, "interaction_energy_kcal_per_mol": -4.2}
{"distance_angstrom": 4.37, "interaction_energy_kcal_per_mol": -4.0}
{"distance_angstrom": 4.57, "interaction_energy_kcal_per_mol": -3.5}
{"distance_angstrom": 4.87, "interaction_energy_kcal_per_mol": -2.7}
{"distance_angstrom": 5.17, "interaction_energy_kcal_per_mol": -2.0}
{"distance_angstrom": 5.67, "interaction_energy_kcal_per_mol": -1.3}
{"distance_angstrom": 6.17, "interaction_energy_kcal_per_mol": -0.8}
{"distance_angstrom": 7.17, "interaction_energy_kcal_per_mol": -0.4}
{"distance_angstrom": 8.17, "interaction_energy_kcal_per_mol": -0.2}
{"distance_angstrom": 10.17, "interaction_energy_kcal_per_mol": -0.1}